Computed proton affinities of O=[N+]([O-])N1CCN(Cc2ccccc2)CC1 (gas phase, 298.15 K, machine-learned potential, ±0.6 kcal/mol):

ion formed,atom,proton affinity (kcal/mol)
O=[N+]([O-])N1CC[NH+](Cc2ccccc2)CC1,N,222.9
O=[N+]([O-])[NH+]1CCN(Cc2ccccc2)CC1,N,200.2